Hydrolysis of the C(=O)-N bond with O by substituent (calculated, isolated molecules, 298.15 K, ±0.03 eV)

substituent	molecule	product	reaction enthalpy (eV)
bromo	CN(CBr)C(=O)CN	CNCBr + NCC(=O)O	0.083
nitro	CN(C[N+](=O)[O-])C(=O)CN	CNC[N+](=O)[O-] + NCC(=O)O	0.102
ethynyl	C#CCN(C)C(=O)CN	C#CCNC + NCC(=O)O	0.196
carboxy	CN(CC(=O)O)C(=O)CN	CNCC(=O)O + NCC(=O)O	0.240
formyl	CN(CC=O)C(=O)CN	CNCC=O + NCC(=O)O	0.247
H	CN(C)C(=O)CN	CNC + NCC(=O)O	0.252
cyclopropyl	CN(CC1CC1)C(=O)CN	CNCC1CC1 + NCC(=O)O	0.253
methylsulfonyl	CN(CS(C)(=O)=O)C(=O)CN	CNCS(C)(=O)=O + NCC(=O)O	0.256
amino	CN(CN)C(=O)CN	CNCN + NCC(=O)O	0.262
hydroxy	CN(CO)C(=O)CN	CNCO + NCC(=O)O	0.289
4-aminophenyl	CN(Cc1ccc(N)cc1)C(=O)CN	CNCc1ccc(N)cc1 + NCC(=O)O	0.294
benzyl	CN(CCc1ccccc1)C(=O)CN	CNCCc1ccccc1 + NCC(=O)O	0.305